Electron affinities of radicals (calculated, gas phase, 298.15 K, ±0.019 eV)

radical: anion, electron affinity (eV)
- [C]#CC[SiH2]C1CCC1: [C-]#CC[SiH2]C1CCC1, 3.000
- [C]#CCC(=N)N: [C-]#CCC(=N)N, 3.399
- C#CCC([NH])=N: C#CCC(=N)[NH-], 2.196
- N#Cc1ncccc1C([NH])=O: N#Cc1ncccc1C([NH-])=O, 3.582